## Geometry (computed, isolated molecules, Å, at the energy minimum)

### CN(c1ncon1)[C@](O)(NC(=O)Nc1cc[nH]c1)B(O)O, C9H13BN6O5

34
C9H13BN6O5
H -0.754 1.775 -1.280
O -0.640 0.220 4.383
N 1.418 -1.101 -1.082
C 2.527 -2.937 -2.333
N 0.533 0.532 0.272
H 2.045 -1.288 -0.321
H -2.387 -0.480 5.204
C 0.458 -0.153 -0.908
C -1.935 -0.062 4.321
H -0.071 -1.334 -3.631
C -1.448 0.711 2.467
H 0.917 -3.156 -5.062
N 1.278 -2.924 -4.158
H -2.867 1.383 -0.414
H -1.144 3.711 1.929
H -3.539 0.556 1.001
N -1.591 1.232 1.218
N -2.506 0.200 3.195
C 1.534 -1.929 -2.207
C -0.331 1.663 0.581
B 0.449 2.693 1.543
O -0.418 0.065 -1.746
H 1.393 0.507 0.793
C 2.337 -3.533 -3.556
O -0.202 3.736 2.109
N -0.299 0.719 3.107
H 2.190 3.265 2.167
H 3.287 -3.190 -1.614
H 2.872 -4.334 -4.032
H -2.375 -0.280 -0.052
C -2.655 0.680 0.384
C 0.768 -1.937 -3.349
O 1.798 2.574 1.629
O -0.642 2.417 -0.555

Rotational constants (GHz): 0.574, 0.163, 0.154

### CN(c1ncon1)[C@H]1CC[C@](C)(Cl)[C@H](S)[C@H](SC[N+](=O)[O-])C1, C12H19ClN4O3S2

41
C12H19ClN4O3S2
O -0.866 -0.296 -3.436
O -2.799 -1.259 -3.625
H 2.298 0.878 -2.854
H 2.327 1.642 1.352
C 2.362 0.395 -1.881
N -0.635 -0.996 2.143
H -3.646 0.665 -2.394
H 3.344 -0.064 -1.785
H -0.412 -0.550 4.157
H 0.803 2.504 -1.988
H 3.410 0.460 0.643
H 1.930 -0.905 1.760
C 0.831 2.163 -0.954
C 1.434 -0.299 0.999
H 1.608 -0.388 -1.846
H -0.976 1.984 1.178
C 2.387 0.836 0.618
C -0.379 1.234 -0.741
H 0.344 0.755 2.482
C 0.103 0.155 1.602
H -0.166 0.280 -1.211
C 2.169 1.423 -0.771
H 1.252 -0.962 0.154
C -0.819 1.015 0.705
Cl 3.498 2.640 -1.021
H 1.523 4.382 -0.513
H 0.739 -1.764 3.566
H -1.796 0.538 0.685
C -1.101 -1.940 1.287
H -2.463 -4.652 0.501
C -2.643 0.433 -2.053
S -1.768 1.934 -1.703
H -0.959 -2.199 3.812
C -0.292 -1.405 3.495
N -1.137 -1.791 -0.025
H -2.686 -0.230 -1.191
C -1.994 -3.692 0.629
N -2.040 -0.435 -3.144
N -1.627 -3.139 1.735
O -1.758 -2.985 -0.464
S 0.602 3.634 0.099

Rotational constants (GHz): 0.285, 0.188, 0.144

### CN(c1ncon1)[C@H]1CC[C@](C)(Cl)[C@H](S)[C@@H](SC[N+](=O)[O-])C1, C12H19ClN4O3S2

41
C12H19ClN4O3S2
H -0.918 -0.260 1.392
H -0.728 -3.513 -2.500
C -1.309 -1.283 -0.991
C -1.511 0.206 -0.610
H 1.723 -0.896 -2.574
C 2.081 -1.334 4.255
H 0.813 -2.951 -3.173
N 0.927 -1.415 2.400
N 2.333 -0.196 3.704
S -2.804 -2.284 -1.178
H -0.992 1.462 1.085
S -3.259 0.676 -0.391
H 3.361 1.585 1.048
C 0.133 -2.874 -2.328
H 0.978 1.527 -0.142
O -1.137 3.411 -0.531
H -4.155 2.773 -0.964
H 0.721 0.485 -2.228
N -2.289 3.237 -0.149
H -1.174 0.830 -1.440
O 1.263 -2.125 3.578
Cl -1.060 -0.865 -3.679
H -3.287 -1.660 -2.259
H 2.905 1.877 2.734
C -0.698 0.508 0.651
H 2.071 2.742 1.433
C -0.289 -1.429 -2.135
H -2.728 2.394 -1.999
H 1.339 -1.487 0.014
H 2.459 -1.705 5.192
C 1.452 -0.514 -0.464
O -2.769 3.688 0.874
H 0.650 -3.219 -1.430
C -3.154 2.354 -1.002
C 2.525 1.797 1.722
C 0.940 -0.534 -1.907
H 2.524 -0.306 -0.484
C 1.582 -0.277 2.543
N 1.513 0.755 1.667
C 0.812 0.589 0.393
H -0.843 -1.769 -0.130

Rotational constants (GHz): 0.263, 0.176, 0.137

### CN(c1ncon1)[C@H]1CC[C@](C)(Cl)[C@@H](S)[C@H](SC[N+](=O)[O-])C1, C12H19ClN4O3S2

41
C12H19ClN4O3S2
H 2.451 1.457 0.636
N 2.551 -2.346 -2.223
C -1.520 0.400 -0.105
C 0.656 2.090 1.551
O -0.992 -2.278 -2.465
C 1.519 -3.903 -1.089
O 2.232 -3.721 -2.190
H 2.037 0.329 -2.630
H -2.261 0.574 -0.885
C 1.585 0.970 1.087
H 2.779 1.289 -1.329
C 1.020 -0.065 0.109
H -0.197 -0.233 -1.637
S -1.996 -1.243 0.576
H -2.726 1.256 1.441
N 2.116 -0.591 -0.716
C 2.668 0.288 -1.736
H -1.204 3.778 2.549
C -1.233 2.800 3.025
N 1.337 -2.846 -0.371
C -1.787 1.500 0.942
N -1.670 -2.845 -1.621
Cl -0.655 0.197 3.021
C -0.139 0.420 -0.766
H -1.161 3.078 -0.762
H 3.645 -0.082 -2.036
H 0.057 1.427 -1.150
C 2.004 -1.895 -1.116
C -0.743 1.734 2.054
H 1.963 0.433 1.956
S -2.207 3.057 0.071
H 1.166 2.616 2.360
C -2.685 -2.023 -0.881
H -2.254 2.594 3.345
O -1.577 -4.022 -1.314
H 0.657 -0.916 0.680
H -0.590 2.811 3.902
H 0.520 2.829 0.758
H -3.074 -1.297 -1.589
H 1.153 -4.897 -0.896
H -3.447 -2.724 -0.557

Rotational constants (GHz): 0.359, 0.173, 0.150